## Bond strengths of NCCSCCN (calculated, gas phase, 298.15 K, from a machine-learned potential, ±1.8 kJ/mol)

{"bond": "C-S", "radicals_formed": "[CH2]CN + NCC[S]", "bond_dissociation_enthalpy_kj_per_mol": 308}
{"bond": "C-C", "radicals_formed": "[CH2]N + [CH2]SCCN", "bond_dissociation_enthalpy_kj_per_mol": 313}
{"bond": "C-N", "radicals_formed": "[NH2] + [CH2]CSCCN", "bond_dissociation_enthalpy_kj_per_mol": 358}
{"bond": "C-H", "radicals_formed": "N[CH]CSCCN + [H]", "bond_dissociation_enthalpy_kj_per_mol": 374}
{"bond": "C-H", "radicals_formed": "NC[CH]SCCN + [H]", "bond_dissociation_enthalpy_kj_per_mol": 391}
{"bond": "N-H", "radicals_formed": "[NH]CCSCCN + [H]", "bond_dissociation_enthalpy_kj_per_mol": 417}